Calculated positions (Å) and forces (meV/Å, ±9), a distorted molecule. Atoms in the order of the SMILES, hydrogens last

# N[C@H]1N[C@@H]1Br

Energy above the relaxed shape: 271 meV

10
positions, forces
N -0.447 -0.313 -1.513 4629 -753 -1703
C -0.458 0.004 -0.163 -943 349 1177
N 0.314 -0.760 0.849 51 -46 -78
C 0.661 0.619 0.555 6 -15 -142
Br 0.294 1.984 1.845 4 -3 -7
H -1.014 -1.084 -1.757 -1057 -838 57
H 0.570 -0.709 -1.735 -2696 1239 374
H -1.445 0.336 0.125 -4 86 369
H -0.189 -0.827 1.727 5 -11 -55
H 1.622 0.785 0.090 3 -8 7